**Conformers (computed, gas phase, atoms numbered as in the SMILES, hydrogens last, ±0.1 kcal/mol)**

**C=CC[C@H](CN)c1ccc(Cl)cc1**

conformer: shape, ΔE (kcal/mol)
1: C1-C2-C3-C4 117°; C2-C3-C4-C5 -176°; C3-C4-C5-N6 174°; C4-C5-N6-H22 -177°; C3-C4-C7-C8 -121°, 0.00
2: C1-C2-C3-C4 -118°; C2-C3-C4-C5 -174°; C3-C4-C5-N6 174°; C4-C5-N6-H22 -178°; C3-C4-C7-C8 -122°, 0.08
3: C1-C2-C3-C4 116°; C2-C3-C4-C5 -69°; C3-C4-C5-N6 -64°; C4-C5-N6-H22 169°; C3-C4-C7-C8 37°, 0.27
4: C1-C2-C3-C4 -113°; C2-C3-C4-C5 -65°; C3-C4-C5-N6 176°; C4-C5-N6-H22 65°; C3-C4-C7-C8 -122°, 0.82
5: C1-C2-C3-C4 -115°; C2-C3-C4-C5 -171°; C3-C4-C5-N6 65°; C4-C5-N6-H22 71°; C3-C4-C7-C8 -118°, 0.88

**C=CCC[C@H](CN)CC(C)=O**

1: C1-C2-C3-C4 -119°; C2-C3-C4-C5 -173°; C3-C4-C5-C6 -60°; C4-C5-C6-N7 -170°; C5-C6-N7-H22 -63°, 0.00
2: C1-C2-C3-C4 -123°; C2-C3-C4-C5 56°; C3-C4-C5-C6 -174°; C4-C5-C6-N7 -65°; C5-C6-N7-H22 -166°, 0.83
3: C1-C2-C3-C4 113°; C2-C3-C4-C5 56°; C3-C4-C5-C6 -174°; C4-C5-C6-N7 -65°; C5-C6-N7-H22 77°, 1.38
4: C1-C2-C3-C4 118°; C2-C3-C4-C5 -68°; C3-C4-C5-C6 -80°; C4-C5-C6-N7 169°; C5-C6-N7-H22 -71°, 1.45
5: C1-C2-C3-C4 118°; C2-C3-C4-C5 175°; C3-C4-C5-C6 -168°; C4-C5-C6-N7 69°; C5-C6-N7-H22 60°, 1.79

**C=CCC[C@H](CN)OC**

1: C1-C2-C3-C4 -125°; C2-C3-C4-C5 68°; C3-C4-C5-C6 -176°; C4-C5-C6-N7 -177°; C5-C6-N7-H20 -176°, 0.00
2: C1-C2-C3-C4 -118°; C2-C3-C4-C5 -180°; C3-C4-C5-C6 -175°; C4-C5-C6-N7 -63°; C5-C6-N7-H20 68°, 0.11
3: C1-C2-C3-C4 123°; C2-C3-C4-C5 -60°; C3-C4-C5-C6 -58°; C4-C5-C6-N7 -55°; C5-C6-N7-H20 -61°, 0.24
4: C1-C2-C3-C4 118°; C2-C3-C4-C5 -174°; C3-C4-C5-C6 -57°; C4-C5-C6-N7 -55°; C5-C6-N7-H20 -61°, 0.37
5: C1-C2-C3-C4 -110°; C2-C3-C4-C5 -58°; C3-C4-C5-C6 -64°; C4-C5-C6-N7 178°; C5-C6-N7-H20 179°, 0.57